Computed isomers of C14H21N5O3S (gas phase, 298.15 K, ±1 kcal/mol):

isomer	ΔH relative to the lowest isomer listed (kcal/mol)
CS[C@](O)(C#N)C[C@H]1C[C@@H](N)C[C@H](OC(=O)c2nn[nH]c2C)C1	0.0
CSc1cncc([C@H](O)/N=N/[C@H]2OCCCCC[C@H]2C(N)=O)n1	16.0
CCO[C@]12C[C@@H](C(=O)OC)CN[C@H]1C[C@@H](Sc1ccnnn1)N2	31.2